Computed reaction enthalpies from bond strengths (gas phase, 298.15 K, bond dissociation enthalpies in kJ/mol, machine-learned potential, ±2 kJ/mol)

Cc1scnc1CN + ClCl → Cl + Cc1sc(Cl)nc1CN
Broken: H-C in Cc1scnc1CN 459.8, Cl-Cl in ClCl 242.0
Formed: H-Cl in Cl 431.1, C-Cl in Cc1sc(Cl)nc1CN 388.0
ΔH = 701.8 - 819.1 = -117.3 kJ/mol